A relaxed molecule, calculated positions (Å). Atoms in no particular order

atom x y z
C1 -1.89 1.39 -2.71
H2 2.80 -2.12 0.37
C3 0.12 0.09 -1.35
C4 -2.23 0.47 -1.73
C5 0.36 -0.59 3.03
H6 0.92 -1.44 3.42
H7 -0.36 -0.07 4.95
C8 -0.34 0.16 3.90
O9 2.24 -0.93 -1.36
H10 -1.46 -0.91 -0.29
C11 -1.21 -0.18 -1.05
C12 0.43 1.01 -2.36
C13 -0.58 1.68 -3.03
H14 2.46 -1.97 2.00
H15 -0.92 1.01 3.56
H16 -3.27 0.27 -1.53
C17 1.20 -0.99 0.74
H18 -0.37 2.40 -3.81
C19 1.25 -0.63 -0.70
H20 -0.22 0.46 1.23
C21 0.40 -0.33 1.61
F22 -2.87 2.03 -3.36
N23 2.09 -2.00 1.07
H24 1.47 1.19 -2.60

SMILES: C=C/C=C(\N)C(=O)c1ccc(F)cc1